# Bonds broken and formed, calculated (gas phase, 298.15 K, bond dissociation enthalpies in kJ/mol, from a machine-learned potential, ±2 kJ/mol)

COC(=O)C1CCN(N(C)C)CC1 + hydrogen peroxide, OO → methyl hydroperoxide, COO + CN(C)N1CCC(C(=O)O)CC1
Broken: O-C in COC(=O)C1CCN(N(C)C)CC1 419, O-O in hydrogen peroxide, OO 210
Formed: O-O in methyl hydroperoxide, COO 184, C-O in CN(C)N1CCC(C(=O)O)CC1 457
ΔH = 629 - 641 = -12 kJ/mol

COC(=O)C1CCN(SC)CC1 + ammonia, N → COC(N)=O + CSN1CCCCC1
Broken: C-C in COC(=O)C1CCN(SC)CC1 388, N-H in ammonia, N 449
Formed: C-N in COC(N)=O 436, C-H in CSN1CCCCC1 416
ΔH = 837 - 852 = -15 kJ/mol